Bonds broken and formed (calculated, gas phase, 298.15 K, bond dissociation enthalpies in kJ/mol, ±2 kJ/mol)

C=CCCCC=C + F (hydrogen fluoride) → C=CCCCF + C=C (ethylene)
Broken: C-C in C=CCCCC=C 421.1, F-H in F (hydrogen fluoride) 570.3
Formed: C-F in C=CCCCF 474.7, C-H in C=C (ethylene) 462.1
ΔH = 991.4 - 936.8 = 54.6 kJ/mol

C=CCCCCC + CCl (chloromethane) → C=C(C)CCCCC + Cl (hydrogen chloride)
Broken: C-H in C=CCCCCC 450.0, C-Cl in CCl (chloromethane) 349.7
Formed: C-C in C=C(C)CCCCC 414.1, H-Cl in Cl (hydrogen chloride) 431.1
ΔH = 799.7 - 845.2 = -45.5 kJ/mol

C=CCCCCC#N + OO (hydrogen peroxide) → O (water) + C=CCC(O)CCC#N
Broken: H-C in C=CCCCCC#N 418.1, O-O in OO (hydrogen peroxide) 209.5
Formed: H-O in O (water) 496.4, C-O in C=CCC(O)CCC#N 412.3
ΔH = 627.6 - 908.7 = -281.1 kJ/mol

C=CCCCCO + O (water) → C=CCCCO + CO (methanol)
Broken: C-C in C=CCCCCO 361.3, O-H in O (water) 496.4
Formed: C-O in C=CCCCO 396.1, C-H in CO (methanol) 401.6
ΔH = 857.7 - 797.7 = 60.0 kJ/mol

C=CCCCCOC + F (hydrogen fluoride) → C=CCCCF + COC (dimethyl ether)
Broken: C-C in C=CCCCCOC 362.6, F-H in F (hydrogen fluoride) 570.3
Formed: C-F in C=CCCCF 474.7, C-H in COC (dimethyl ether) 402.0
ΔH = 932.9 - 876.7 = 56.2 kJ/mol